Computed bond dissociation enthalpies of COC(=O)c1nc2c(Sc3ncccn3)cc(C#N)nc2[nH]1 (gas phase, 298.15 K, machine-learned potential, ±3 kJ/mol)

bond: radicals formed | bond dissociation enthalpy (kJ/mol)
C-S: COC(=O)c1nc2c([S])cc(C#N)nc2[nH]1 + [c]1ncccn1 | 346
C-S: COC(=O)c1nc2[c]cc(C#N)nc2[nH]1 + [S]c1ncccn1 | 377
C-O: methyl radical, [CH3] + N#Cc1cc(Sc2ncccn2)c2nc(C([O])=O)[nH]c2n1 | 382
C-H: [CH2]OC(=O)c1nc2c(Sc3ncccn3)cc(C#N)nc2[nH]1 + hydrogen atom, [H] | 417
C-O: methoxy radical, C[O] + N#Cc1cc(Sc2ncccn2)c2nc([C]=O)[nH]c2n1 | 431
C-H: COC(=O)c1nc2c(Sc3n[c]ccn3)cc(C#N)nc2[nH]1 + hydrogen atom, [H] | 448
N-H: COC(=O)C1=Nc2c(Sc3ncccn3)cc(C#N)nc2[N]1 + hydrogen atom, [H] | 455
C-C: CO[C]=O + N#Cc1cc(Sc2ncccn2)c2n[c][nH]c2n1 | 458
C-H: COC(=O)c1nc2c(Sc3ncccn3)[c]c(C#N)nc2[nH]1 + hydrogen atom, [H] | 475
C-H: COC(=O)c1nc2c(Sc3nc[c]cn3)cc(C#N)nc2[nH]1 + hydrogen atom, [H] | 482
C-C: COC(=O)c1nc2c(Sc3ncccn3)c[c]nc2[nH]1 + [C]#N | 533